# Computed proton affinities (gas phase, 298.15 K, ±2 kJ/mol)

## CC(=O)OC(C)S(C)=O

ion formed             atom  proton affinity (kJ/mol)
CC(=O)OC(C)S(C)=[OH+]  O     914

## CC(=O)OC(C)[SiH3]

ion formed             atom  proton affinity (kJ/mol)
CC(=[OH+])OC(C)[SiH3]  O     836
CC(=O)[OH+]C(C)[SiH3]  O     760

## CC(=O)OC(C)c1ccc([N+](=O)[O-])cc1

ion formed                             atom  proton affinity (kJ/mol)
CC(=[OH+])OC(C)c1ccc([N+](=O)[O-])cc1  O     822
CC(=O)[OH+]C(C)c1ccc([N+](=O)[O-])cc1  O     747

## CC(=O)OC(C)c1ccco1

ion formed              atom  proton affinity (kJ/mol)
CC(=[OH+])OC(C)c1ccco1  O     863

## CC(=O)OC(C)c1cccs1

ion formed              atom  proton affinity (kJ/mol)
CC(=[OH+])OC(C)c1cccs1  O     852
CC(=O)[OH+]C(C)c1cccs1  O     784

## CC(=O)OC(C)c1ccncc1

ion formed               atom  proton affinity (kJ/mol)
CC(=O)OC(C)c1cc[nH+]cc1  N     952
CC(=[OH+])OC(C)c1ccncc1  O     830
CC(=O)[OH+]C(C)c1ccncc1  O     756